## Bond strengths (calculated, gas phase, 298.15 K, ±0.02 eV)

### C=CC(C#CC)SC#N

bond: radicals formed; bond dissociation enthalpy (eV)
C-C: vinyl radical, [CH]=C + CC#C[CH]SC#N; 3.757
C-C: C=C[CH]SC#N + [C]#CC; 4.637
C-C: [C]#CC(C=C)SC#N + methyl radical, [CH3]; 5.533
C-S: C=C[CH]C#CC + N#C[S]; 2.079
C-S: C=CC([S])C#CC + [C]#N; 4.462
C-H: [CH]=CC(C#CC)SC#N + hydrogen atom, [H]; 4.863
C-H: C=[C]C(C#CC)SC#N + hydrogen atom, [H]; 4.816
C-H: C=C[C](C#CC)SC#N + hydrogen atom, [H]; 3.317
C-H: [CH2]C#CC(C=C)SC#N + hydrogen atom, [H]; 3.969

### C=CC(C)SC#N

C-C: vinyl radical, [CH]=C + C[CH]SC#N; 4.175
C-C: C=C[CH]SC#N + methyl radical, [CH3]; 3.258
C-S: C=C[CH]C + N#C[S]; 2.452
C-S: C=CC(C)[S] + [C]#N; 4.454
C-H: [CH]=CC(C)SC#N + hydrogen atom, [H]; 4.832
C-H: C=[C]C(C)SC#N + hydrogen atom, [H]; 4.679
C-H: C=C[C](C)SC#N + hydrogen atom, [H]; 3.598
C-H: [CH2]C(C=C)SC#N + hydrogen atom, [H]; 4.392